Bond strengths of COc1cc(N)on1 (computed, isolated molecules, 298.15 K, ±0.02 eV)

bond: radicals formed, bond dissociation enthalpy (eV)
C-H: COc1[c]c(N)on1 + [H], 5.321
C-N: COc1c[c]on1 + [NH2], 4.883
C-O: C[O] + Nc1c[c]no1, 4.667
C-H: [CH2]Oc1cc(N)on1 + [H], 4.315
N-H: COc1cc([NH])on1 + [H], 3.797
C-O: [CH3] + Nc1cc([O])no1, 2.963